A relaxed molecule, computed positions (bohr). Atoms in the order of the SMILES, hydrogens last

33
C15H15NO2
C 9.047 2.968 -2.270
O 7.627 1.860 -4.241
C 5.232 1.113 -3.660
C 3.879 -0.026 -5.617
C 1.436 -0.868 -5.214
C 0.291 -0.586 -2.854
N -2.256 -1.334 -2.487
C -2.960 -3.926 -3.197
C -2.766 -3.171 -0.531
O -4.985 -2.924 0.843
C -4.822 -1.248 2.841
C -4.378 1.311 2.431
C -4.292 2.937 4.495
C -4.667 2.024 6.933
C -5.134 -0.533 7.308
C -5.208 -2.181 5.263
C 1.641 0.557 -0.915
C 4.106 1.408 -1.304
H 9.272 1.665 -0.689
H 8.167 4.710 -1.602
H 10.885 3.396 -3.070
H 4.780 -0.240 -7.436
H 0.394 -1.741 -6.740
H -1.492 -5.132 -3.951
H -4.816 -4.108 -4.023
H -1.159 -3.797 0.580
H -4.124 1.991 0.523
H -3.954 4.928 4.192
H -4.607 3.302 8.524
H -5.436 -1.255 9.196
H -5.567 -4.176 5.510
H 0.767 0.797 0.919
H 5.103 2.284 0.241

Bonds of each atom but hydrogen, with their lengths:
C1: O2 2.670, H19 2.061, H20 2.063, H21 2.050
O2: C1 2.670, C3 2.575
C3: O2 2.575, C4 2.638, C18 2.628
C4: C3 2.638, C5 2.615, H22 2.041
C5: C4 2.615, C6 2.638, H23 2.044
C6: C5 2.638, N7 2.680, C17 2.625
N7: C6 2.680, C8 2.778, C9 2.731
C8: N7 2.778, C9 2.778, H24 2.044, H25 2.040
C9: N7 2.731, C8 2.778, O10 2.622, H26 2.051
O10: C9 2.622, C11 2.613
C11: O10 2.613, C12 2.629, C16 2.624
C12: C11 2.629, C13 2.629, H27 2.041
C13: C12 2.629, C14 2.630, H28 2.042
C14: C13 2.630, C15 2.626, H29 2.042
C15: C14 2.626, C16 2.627, H30 2.044
C16: C11 2.624, C15 2.627, H31 2.042
C17: C6 2.625, C18 2.637, H32 2.046
C18: C3 2.628, C17 2.637, H33 2.037

Aromatic bonds: C3:C4, C3:C18, C4:C5, C5:C6, C6:C17, C11:C12, C11:C16, C12:C13, C13:C14, C14:C15, C15:C16, C17:C18

SMILES: COc1ccc(N2C[C@@H]2Oc2ccccc2)cc1